Vibrations (computed, gas phase, harmonic):

Sc1ncnn1CC[C@@H]1CCC[C@H]2NC[C@@H]12, C11H18N4S

Vibrational wavenumbers, cm⁻¹: 28, 41, 54, 91, 134, 155, 168, 186, 217, 230, 266, 287, 344, 347, 374, 409, 450, 475, 495, 546, 627, 662, 674, 693, 707, 773, 803, 847, 879, 899, 900, 917, 920, 946, 972, 982, 987, 1007, 1008, 1046, 1058, 1075, 1078, 1108, 1118, 1134, 1154, 1164, 1194, 1206, 1218, 1227, 1250, 1257, 1282, 1296, 1302, 1316, 1334, 1338, 1354, 1371, 1371, 1386, 1391, 1396, 1406, 1409, 1412, 1415, 1475, 1478, 1489, 1494, 1499, 1505, 1515, 1526, 2722, 2979, 2998, 3010, 3020, 3026, 3037, 3040, 3047, 3059, 3065, 3069, 3088, 3090, 3091, 3103, 3270, 3521
Zero-point energy: 182.7 kcal/mol
Entropy at 298.15 K (vibrations below 60 cm^-1 counted as 60): 507.3 J/(mol K)
Rotational constants (GHz): 0.842, 0.310, 0.272

CP(C)[C@@H]1C[C@@H](Br)[C@](Cl)(OC(F)(F)F)CCN1, C9H15BrClF3NOP

Vibrational wavenumbers, cm⁻¹: 30, 48, 59, 75, 95, 106, 111, 135, 154, 170, 189, 207, 213, 237, 245, 251, 298, 312, 320, 351, 378, 434, 436, 475, 501, 538, 548, 563, 628, 666, 682, 698, 710, 733, 755, 818, 839, 860, 872, 890, 904, 916, 955, 967, 978, 1012, 1090, 1103, 1124, 1133, 1170, 1185, 1197, 1207, 1234, 1254, 1285, 1288, 1308, 1320, 1330, 1339, 1366, 1374, 1381, 1409, 1422, 1463, 1468, 1476, 1478, 1482, 1489, 1499, 1510, 2953, 2989, 3030, 3033, 3062, 3065, 3088, 3108, 3117, 3119, 3123, 3127, 3127, 3128, 3498
Zero-point energy: 153.4 kcal/mol
Entropy at 298.15 K (vibrations below 60 cm^-1 counted as 60): 587.8 J/(mol K)
Rotational constants (GHz): 0.477, 0.195, 0.162

CP(C)[C@@H]1C[C@H](Br)[C@@](Cl)(OC(F)(F)F)CCN1, C9H15BrClF3NOP

Vibrational wavenumbers, cm⁻¹: 32, 47, 60, 66, 88, 100, 128, 153, 162, 174, 187, 193, 214, 232, 253, 266, 274, 310, 319, 354, 363, 412, 436, 453, 474, 524, 542, 599, 632, 648, 693, 704, 716, 732, 769, 819, 832, 838, 861, 876, 913, 928, 953, 962, 968, 1044, 1062, 1075, 1104, 1129, 1164, 1171, 1189, 1202, 1221, 1240, 1272, 1279, 1301, 1315, 1321, 1333, 1351, 1363, 1374, 1381, 1392, 1466, 1468, 1476, 1484, 1486, 1493, 1504, 1520, 2984, 3024, 3028, 3053, 3057, 3082, 3100, 3106, 3112, 3116, 3119, 3132, 3138, 3144, 3492
Zero-point energy: 153.1 kcal/mol
Entropy at 298.15 K (vibrations below 60 cm^-1 counted as 60): 589.7 J/(mol K)
Rotational constants (GHz): 0.429, 0.195, 0.156

CP(C)[C@@H]1C[C@H](Br)[C@](Cl)(OC(F)(F)F)CCN1, C9H15BrClF3NOP

Vibrational wavenumbers, cm⁻¹: 35, 47, 53, 70, 85, 102, 134, 153, 178, 180, 193, 198, 202, 228, 250, 258, 269, 294, 311, 336, 391, 418, 458, 479, 498, 506, 544, 570, 630, 668, 694, 700, 722, 727, 737, 810, 825, 853, 855, 873, 918, 919, 935, 961, 964, 1013, 1058, 1080, 1099, 1126, 1160, 1166, 1200, 1207, 1217, 1259, 1276, 1280, 1296, 1315, 1327, 1331, 1351, 1354, 1384, 1392, 1407, 1465, 1470, 1476, 1478, 1487, 1489, 1499, 1514, 2994, 3020, 3022, 3036, 3065, 3080, 3098, 3109, 3110, 3121, 3125, 3131, 3132, 3135, 3558
Zero-point energy: 153.2 kcal/mol
Entropy at 298.15 K (vibrations below 60 cm^-1 counted as 60): 588.2 J/(mol K)
Rotational constants (GHz): 0.376, 0.219, 0.176

C[C@@H]1CC[C@](CO)(C(=O)Nc2ccncc2C(=O)O)C1, C14H18N2O4

Vibrational wavenumbers, cm⁻¹: 14, 39, 50, 61, 91, 100, 129, 147, 161, 190, 217, 231, 241, 262, 282, 306, 330, 345, 394, 397, 413, 424, 445, 498, 526, 556, 562, 568, 598, 634, 672, 699, 742, 749, 781, 791, 817, 822, 857, 876, 880, 884, 901, 936, 950, 960, 971, 1004, 1017, 1035, 1053, 1071, 1098, 1113, 1124, 1127, 1144, 1170, 1203, 1212, 1221, 1238, 1260, 1272, 1274, 1290, 1304, 1317, 1342, 1350, 1353, 1366, 1390, 1399, 1407, 1417, 1438, 1445, 1498, 1499, 1503, 1505, 1507, 1511, 1518, 1552, 1627, 1646, 1737, 1756, 3015, 3019, 3028, 3034, 3040, 3044, 3088, 3092, 3100, 3103, 3110, 3111, 3181, 3207, 3269, 3487, 3771, 3792
Zero-point energy: 197.7 kcal/mol
Entropy at 298.15 K (vibrations below 60 cm^-1 counted as 60): 575.2 J/(mol K)
Rotational constants (GHz): 0.520, 0.241, 0.178

O=CCC(=O)OO[N+](=O)[O-], C3H3NO6

Vibrational wavenumbers, cm⁻¹: 26, 54, 77, 92, 112, 205, 318, 349, 371, 472, 504, 590, 659, 728, 759, 797, 809, 915, 965, 1037, 1064, 1107, 1220, 1322, 1339, 1415, 1448, 1786, 1794, 1862, 2988, 3055, 3151
Zero-point energy: 47.7 kcal/mol
Entropy at 298.15 K (vibrations below 60 cm^-1 counted as 60): 417.1 J/(mol K)
Rotational constants (GHz): 4.801, 0.592, 0.590